**Proton affinities (computed, gas phase, 298.15 K, ±0.5 kcal/mol)**

CC(=S)OCC(C)(C)C:

| ion formed | atom | proton affinity (kcal/mol) |
| --- | --- | --- |
| CC(=[SH+])OCC(C)(C)C | S | 207.4 |
| CC(=S)[OH+]CC(C)(C)C | O | 182.0 |

CC(=S)OCC(C)C:

| ion formed | atom | proton affinity (kcal/mol) |
| --- | --- | --- |
| CC(=[SH+])OCC(C)C | S | 206.9 |
| CC(=S)[OH+]CC(C)C | O | 181.1 |

CC(=S)OCC(N)=O:

| ion formed | atom | proton affinity (kcal/mol) |
| --- | --- | --- |
| CC(=S)OCC(N)=[OH+] | O | 209.0 |
| CC(=[SH+])OCC(N)=O | S | 204.4 |

CC(=S)OCC1CCC1:

| ion formed | atom | proton affinity (kcal/mol) |
| --- | --- | --- |
| CC(=[SH+])OCC1CCC1 | S | 207.3 |
| CC(=S)[OH+]CC1CCC1 | O | 182.2 |